# Electron affinities of radicals (computed, isolated molecules, 298.15 K, ±2 kJ/mol)

radical             anion                electron affinity (kJ/mol)
O=C1CCC(F)C[C]1F    O=C1CCC(F)C[C-]1F    181.9
O=C[CH]NC(=O)CC=O   O=C[CH-]NC(=O)CC=O   209.5
O=C1[CH]CC(F)CC1F   O=C1[CH-]CC(F)CC1F   212.8
CSc1cc(C[O])no1     CSc1cc(C[O-])no1     230.4
COC1(C([NH])=O)CC1  COC1(C([NH-])=O)CC1  287.9
O=C[CH]C(=O)NCC=O   O=C[CH-]C(=O)NCC=O   304.9
O=CC[N]C(=O)CC=O    O=CC[N-]C(=O)CC=O    339.5
COC(=O)NC([O])=O    COC(=O)NC(=O)[O-]    375.2
COC(=O)[N]C(=O)O    COC(=O)[N-]C(=O)O    398.0